# Isomers of C3H5NO3S (calculated, gas phase, 298.15 K, from a machine-learned potential, ±0.4 kcal/mol)

isomer                       ΔH relative to the lowest isomer listed (kcal/mol)
CC(=O)SC[N+](=O)[O-]         0.0
O=C(CS)C[N+](=O)[O-]         8.5
CSC(=O)C[N+](=O)[O-]         3.0
O=NOCC(=O)CS                 8.2
CC(=S)OC[N+](=O)[O-]         12.5
C[S@@](=O)/C=C/[N+](=O)[O-]  37.0